**Bond dissociation enthalpies (computed, isolated molecules, 298.15 K, ±0.02 eV)**

**C=C(C)C(CO)CCC**

bond: radicals formed | bond dissociation enthalpy (eV)
C-H: [CH]=C(C)C(CO)CCC + hydrogen atom ([H]) | 4.851
O-H: C=C(C)C(C[O])CCC + hydrogen atom ([H]) | 4.587
C-H: [CH2]CCC(CO)C(=C)C + hydrogen atom ([H]) | 4.381
C-H: C=C(C)C([CH]CC)CO + hydrogen atom ([H]) | 4.299
C-C: C=[C]C(CO)CCC + methyl radical ([CH3]) | 4.276
C-H: C=C(C)C(CO)C[CH]C + hydrogen atom ([H]) | 4.271
C-C: C=[C]C + CCC[CH]CO | 4.270
C-O: [CH2]C(CCC)C(=C)C + hydroxyl radical ([OH]) | 4.125
C-H: C=C(C)C([CH]O)CCC + hydrogen atom ([H]) | 4.092
C-C: [CH2]CC(CO)C(=C)C + methyl radical ([CH3]) | 3.861
C-C: [CH2]C(CO)C(=C)C + ethyl radical ([CH2]C) | 3.858
C-H: [CH2]C(=C)C(CO)CCC + hydrogen atom ([H]) | 3.833
C-H: C=C(C)[C](CO)CCC + hydrogen atom ([H]) | 3.786
C-C: C=C(C)[CH]CO + [CH2]CC | 3.370
C-C: C=C(C)[CH]CCC + [CH2]O | 3.201

**O=Cn1cncn1**

C-H: O=Cn1[c]ncn1 + hydrogen atom ([H]) | 5.194
C-H: O=Cn1cn[c]n1 + hydrogen atom ([H]) | 5.171
C-H: O=[C]n1cncn1 + hydrogen atom ([H]) | 4.278
C-N: formyl radical ([CH]=O) + C1=NC=N[N]1 | 4.176